Enthalpies of homolysis (calculated, isolated molecules, 298.15 K, from a machine-learned potential, ±0.5 kcal/mol)

CC(=O)Nc1ccc2cccc(OC(C)=O)c2c1

bond: radicals formed | enthalpy of homolysis (kcal/mol)
- C-O: CC(=O)Nc1ccc2cccc([O])c2c1 + C[C]=O | 69.5
- C-N: C[C]=O + CC(=O)Oc1cccc2ccc([NH])cc12 | 82.7
- C-C: [CH3] + CC(=O)Oc1cccc2ccc(N[C]=O)cc12 | 88.2
- C-C: CC(=O)Nc1ccc2cccc(O[C]=O)c2c1 + [CH3] | 94.1
- N-H: CC(=O)[N]c1ccc2cccc(OC(C)=O)c2c1 + [H] | 95.5
- C-H: [CH2]C(=O)Nc1ccc2cccc(OC(C)=O)c2c1 + [H] | 97.8
- C-H: [CH2]C(=O)Oc1cccc2ccc(NC(C)=O)cc12 + [H] | 99.1
- C-O: CC(=O)Nc1ccc2ccc[c]c2c1 + CC([O])=O | 101.3
- C-N: CC([NH])=O + CC(=O)Oc1cccc2cc[c]cc12 | 111.2
- C-H: CC(=O)Nc1[c]c2c(OC(C)=O)cccc2cc1 + [H] | 113.0
- C-H: CC(=O)Nc1[c]cc2cccc(OC(C)=O)c2c1 + [H] | 113.0
- C-H: CC(=O)Nc1ccc2c[c]cc(OC(C)=O)c2c1 + [H] | 113.2
- C-H: CC(=O)Nc1c[c]c2cccc(OC(C)=O)c2c1 + [H] | 113.4
- C-H: CC(=O)Nc1ccc2[c]ccc(OC(C)=O)c2c1 + [H] | 113.6
- C-H: CC(=O)Nc1ccc2cc[c]c(OC(C)=O)c2c1 + [H] | 114.9

COCc1ccc[nH]1

- C-O: C[O] + [CH2]c1ccc[nH]1 | 71.4
- C-O: [CH3] + [O]Cc1ccc[nH]1 | 83.9
- C-H: CO[CH]c1ccc[nH]1 + [H] | 84.1
- N-H: COCC1=CC=C[N]1 + [H] | 93.8
- C-H: [CH2]OCc1ccc[nH]1 + [H] | 96.6
- C-C: [CH2]OC + [c]1ccc[nH]1 | 107.8
- C-H: COCc1c[c]c[nH]1 + [H] | 119.3
- C-H: COCc1[c]cc[nH]1 + [H] | 119.3
- C-H: COCc1cc[c][nH]1 + [H] | 119.6

C=COC(=O)Cc1cccs1

- C-O: C=C[O] + O=[C]Cc1cccs1 | 75.8
- C-C: C=CO[C]=O + [CH2]c1cccs1 | 77.2
- C-H: C=COC(=O)[CH]c1cccs1 + [H] | 79.3
- C-O: [CH]=C + [O]C(=O)Cc1cccs1 | 100.3
- C-C: [CH2]C(=O)OC=C + [c]1cccs1 | 102.2
- C-H: C=[C]OC(=O)Cc1cccs1 + [H] | 113.0
- C-H: [CH]=COC(=O)Cc1cccs1 + [H] | 114.2
- C-H: C=COC(=O)Cc1[c]ccs1 + [H] | 115.6
- C-H: C=COC(=O)Cc1c[c]cs1 + [H] | 115.6
- C-H: C=COC(=O)Cc1cc[c]s1 + [H] | 117.6

CC#CCC(O)(C#N)OC

- C-C: [CH2]C#CC + CO[C](O)C#N | 70.7
- C-O: CC#CC[C](O)C#N + C[O] | 80.2
- C-O: CC#CC[C](C#N)OC + [OH] | 88.9
- C-O: CC#CCC([O])(O)C#N + [CH3] | 89.5
- C-H: [CH2]C#CCC(O)(C#N)OC + [H] | 91.6
- C-H: CC#C[CH]C(O)(C#N)OC + [H] | 91.6
- C-H: [CH2]OC(O)(C#N)CC#CC + [H] | 99.0
- O-H: CC#CCC([O])(C#N)OC + [H] | 111.1
- C-C: CC#CC[C](O)OC + [C]#N | 113.8
- C-C: [CH3] + [C]#CCC(O)(C#N)OC | 126.5
- C-C: [C]#CC + [CH2]C(O)(C#N)OC | 127.0

ON=CC1CCCCN1

- N-O: [OH] + [N]=CC1CCCCN1 | 61.6
- C-H: ON=C[C]1CCCCN1 + [H] | 77.8
- O-H: [O]N=CC1CCCCN1 + [H] | 83.8
- C-C: [CH]=NO + [CH]1CCCCN1 | 90.2
- C-H: ON=CC1CCC[CH]N1 + [H] | 92.3
- N-H: ON=CC1CCCC[N]1 + [H] | 95.4
- C-H: ON=CC1C[CH]CCN1 + [H] | 99.2
- C-H: ON=CC1CC[CH]CN1 + [H] | 100.6
- C-H: ON=CC1[CH]CCCN1 + [H] | 100.8
- C-H: ON=[C]C1CCCCN1 + [H] | 105.0

C=CCC=NO

- N-O: C=CCC=[N] + [OH] | 61.7
- C-H: C=C[CH]C=NO + [H] | 76.6
- C-C: [CH2]C=C + [CH]=NO | 82.1
- O-H: C=CCC=N[O] + [H] | 84.4
- C-C: [CH]=C + [CH2]C=NO | 85.7
- C-H: C=CC[C]=NO + [H] | 104.7
- C-H: C=[C]CC=NO + [H] | 108.6
- C-H: [CH]=CCC=NO + [H] | 111.3

O=[N+]([O-])CNc1cccc(CO)c1

- C-N: O=[N+][O-] + [CH2]Nc1cccc(CO)c1 | 55.0
- C-N: [CH2][N+](=O)[O-] + [NH]c1cccc(CO)c1 | 76.3
- C-O: [CH2]c1cccc(NC[N+](=O)[O-])c1 + [OH] | 81.6
- C-H: O=[N+]([O-])[CH]Nc1cccc(CO)c1 + [H] | 83.0
- C-H: O=[N+]([O-])CNc1cccc([CH]O)c1 + [H] | 83.4
- N-H: O=[N+]([O-])C[N]c1cccc(CO)c1 + [H] | 93.4
- C-C: O=[N+]([O-])CNc1c[c]ccc1 + [CH2]O | 99.7
- C-N: [NH]C[N+](=O)[O-] + OCc1c[c]ccc1 | 102.0
- O-H: [O]Cc1cccc(NC[N+](=O)[O-])c1 + [H] | 105.0
- C-H: O=[N+]([O-])CNc1c[c]cc(CO)c1 + [H] | 112.8
- C-H: O=[N+]([O-])CNc1[c]ccc(CO)c1 + [H] | 112.8
- C-H: O=[N+]([O-])CNc1[c]c(CO)ccc1 + [H] | 113.2
- C-H: O=[N+]([O-])CNc1cc[c]c(CO)c1 + [H] | 113.7